# Calculated isomers of C14H25NOS2 (gas phase, 298.15 K, from a machine-learned potential, ±0.3 kcal/mol)

isomer: enthalpy above the lowest of these (kcal/mol)
C1CC[C@@H](CN[C@]23CCCC[C@H]2CSCO3)SC1: 9.1
C1CC[C@@H](CN[C@@]23CCCC[C@@H]2CSCO3)SC1: 2.7
C1CC[C@@H](CN[C@@]23CCCC[C@H]2CSCO3)SC1: 2.5
C1CC[C@@H](CN[C@]23CCCC[C@@H]2CSCO3)SC1: 0.0